## Heats of reaction, calculated (gas phase, 298.15 K, ±2 kJ/mol)

reaction: reaction enthalpy (kJ/mol), ΔG (kJ/mol)
- N#CCC#CCC1CC1 + [H][H] (hydrogen) ⇌ N#CCC=CCC1CC1: -178, -140
- Cn1ncnc1N + ClCl (chlorine) ⇌ Nc1ncnn1CCl + Cl (hydrogen chloride): -119, -115
- CNC(=O)C(N)CCl + ClCl (chlorine) ⇌ CNC(=O)C(N)C(Cl)Cl + Cl (hydrogen chloride): -117, -114